Heats of reaction, computed (isolated molecules, 298.15 K, from a machine-learned potential, ±0.6 kcal/mol):

reaction: type; reaction enthalpy (kcal/mol); ΔG (kcal/mol)
CC(CO)C(C)(C)C + Cl -> CC(CCl)C(C)(C)C + O: reverse of the exchange of chlorine for hydroxyl; -6.9; -7.3
CC(C)(C)C(C)(Cl)CCl + Cl -> CC(CCl)C(C)(C)C + ClCl: reverse of the chlorination of a saturated carbon; 29.6; 28.4